Enthalpies of isomers, calculated (gas phase, 298.15 K)

C14H19ClN4O3 (±0.3 kcal/mol)

| isomer | enthalpy above the lowest of these (kcal/mol) |
| --- | --- |
| CC(=O)N(c1ncc2c(n1)[C@H]([N+](=O)[O-])CCC[C@H]2Cl)C(C)C | 0.0 |
| CC(=O)N(c1ncc2c(n1)[C@H]([N+](=O)[O-])CCC[C@@H]2Cl)C(C)C | 1.9 |

C6H9FN2O (±0.5 kcal/mol)

| isomer | enthalpy above the lowest of these (kcal/mol) |
| --- | --- |
| CC(=O)N[C@H](C#N)CCF | 0.0 |
| CC(=O)C[C@](N)(C#N)CF | 11.1 |
| N#CCCC(=N)OCCF | 16.7 |
| CC#CCNC(=O)[C@H](N)F | 29.9 |
| C#CCNC(=O)[C@H](N)CF | 37.4 |

C11H15NO2S (±0.7 kcal/mol)

| isomer | enthalpy above the lowest of these (kcal/mol) |
| --- | --- |
| CSC[C@H](OC(C)=O)c1ccc(N)cc1 | 0.0 |
| CS[C@H](Cc1ccc(N)cc1)OC(C)=O | 0.2 |
| CSCC(=O)C[C@H](O)c1ccc(N)cc1 | 10.2 |
| CC(=O)CCN(C)C(=O)Cc1cccs1 | 11.3 |
| CS(=O)(=O)[C@H]1CC[C@@H](c2ccncc2)C1 | 16.3 |
| CSCN(C)C(=O)COc1ccccc1 | 20.5 |
| CN(Cc1ccccc1)C(=O)C[S@](C)=O | 23.3 |
| CN(/C=C/[S@](C)=O)COc1ccccc1 | 55.3 |

C15H17NO3 (±0.3 kcal/mol)

| isomer | enthalpy above the lowest of these (kcal/mol) |
| --- | --- |
| C/C=C(\Oc1cccc(O)c1C#N)C1CCOCC1 | 0.0 |
| C/C=C(/Oc1cccc(O)c1C#N)C1CCOCC1 | 2.4 |

C6H7BF2O3 (±0.2 kcal/mol)

| isomer | enthalpy above the lowest of these (kcal/mol) |
| --- | --- |
| C=C/C=C(/C(=O)B(O)O)C(F)F | 0.0 |
| C=C/C=C(\C(=O)B(O)O)C(F)F | 2.4 |

C9H9ClN2 (±0.2 kcal/mol)

| isomer | enthalpy above the lowest of these (kcal/mol) |
| --- | --- |
| N/C=C\C=N\c1ccc(Cl)cc1 | 0.0 |
| N/C=C/C=N\c1ccc(Cl)cc1 | 6.2 |
| N/C=C\C=N/c1ccc(Cl)cc1 | 8.2 |

C10H15NO2 (±0.2 kcal/mol)

| isomer | enthalpy above the lowest of these (kcal/mol) |
| --- | --- |
| C=C[C@H](N/C=C\C(=O)OC)C1CC1 | 0.0 |
| C=C[C@H](N/C=C/C(=O)OC)C1CC1 | 2.9 |

C16H24N4O2S (±0.3 kcal/mol)

| isomer | enthalpy above the lowest of these (kcal/mol) |
| --- | --- |
| C=C[C@H]1CCC[C@@]2(OC(=O)c3nnsn3)[C@H](CN)CCCC[C@H]12 | 0.0 |
| C=C[C@H]1CCC[C@@]2(OC(=O)c3nnsn3)[C@H](CN)CCCC[C@@H]12 | 1.7 |
| C=C[C@H]1CCC[C@]2(OC(=O)c3nnsn3)[C@H](CN)CCCC[C@H]12 | 2.8 |
| C=C[C@H]1CCC[C@]2(OC(=O)c3nnsn3)[C@H](CN)CCCC[C@@H]12 | 3.0 |